Calculated geometry (gas phase, Å, at the energy minimum):

33
C11H12F6O2S2
H 0.769 1.508 -0.868
H -0.550 2.492 0.959
F -1.822 2.578 2.976
H 1.576 -2.009 -1.514
H -0.291 0.689 -2.955
S -1.454 0.682 -0.868
H 1.109 2.063 1.361
O -0.117 -1.236 -2.230
F 0.131 2.593 3.889
H 0.067 -2.343 2.714
F -2.811 -1.380 -2.736
F -2.802 0.619 -3.545
C -0.841 1.790 3.441
C 0.225 0.865 -0.173
H -1.193 0.215 2.116
C -2.046 -0.451 -3.296
C 0.743 -1.707 2.146
C 0.944 -0.496 -0.131
H -0.837 -1.367 0.717
C 0.235 -1.562 0.717
H 1.901 -0.338 -3.516
H 0.342 -2.538 0.237
F -1.609 -0.923 -4.463
S 1.005 -0.152 3.036
C 2.046 -0.188 -2.430
C -0.867 -0.069 -2.411
H 1.728 -2.175 2.156
C 1.117 -1.017 -1.556
C 0.125 1.652 1.134
O 2.904 0.540 -1.998
F -1.336 1.127 4.484
H 1.952 -0.319 0.256
C -0.343 0.857 2.353

Structure: O=C[C@@H]1O[C@@H](C(F)(F)F)S[C@H]2C[C@H](C(F)(F)F)SCC[C@@H]12

33
C11H12F6O2S2
H 2.354 0.193 -1.356
C -1.551 1.792 -1.226
H -2.802 0.355 -0.223
H 1.201 -0.198 2.062
H 1.190 0.739 -3.421
C 0.388 -3.017 2.822
S -1.181 -1.135 1.611
O 3.481 0.809 0.749
F -2.488 3.660 -2.330
F -0.740 -3.461 3.379
C 3.004 -0.264 1.023
C 0.750 0.996 -2.458
S -1.035 0.978 -2.762
H 3.625 -1.127 1.312
H -0.912 -0.982 -0.743
H 1.096 -0.988 -1.698
H 1.039 2.025 -2.236
C 0.694 0.241 0.017
F -3.227 3.196 -0.364
F 1.222 -4.049 2.706
H -1.888 1.405 0.854
F -3.769 1.952 -2.038
C 1.514 -0.513 1.061
C 0.113 -2.401 1.453
C -1.831 0.829 -0.072
C 1.274 0.045 -1.391
H -0.757 2.489 -0.956
F 0.946 -2.140 3.658
C -2.767 2.656 -1.502
O 1.318 -1.915 0.913
H -0.224 -3.206 0.801
H 0.735 1.299 0.291
C -0.773 -0.263 0.065

Structure: O=C[C@@H]1O[C@@H](C(F)(F)F)S[C@H]2C[C@H](C(F)(F)F)SCC[C@H]12

28
C10H16O2
H 1.786 2.758 1.234
H -0.059 -2.914 -2.337
C 2.105 1.010 0.005
O -1.456 -1.190 -1.400
H 2.784 1.508 -0.687
H 1.966 -0.787 -1.178
C -2.366 -0.337 -0.722
H -1.129 -0.325 1.722
C 0.247 -2.800 -1.283
C -0.590 0.235 0.948
C 0.224 1.331 1.635
H 2.726 0.523 0.764
C 1.194 2.026 0.683
H -1.179 1.438 -0.762
C -0.552 -1.788 -0.494
H 0.642 2.582 -0.078
H -2.939 -0.930 0.003
H -3.052 0.036 -1.480
H 0.738 0.410 -1.549
C -1.641 0.792 -0.014
H -1.115 -2.350 0.267
O 1.145 -3.447 -0.804
C 0.326 -0.759 0.219
H 0.799 0.880 2.448
H -2.363 1.398 0.537
C 1.295 -0.053 -0.731
H 0.916 -1.305 0.962
H -0.453 2.058 2.090

Structure: O=C[C@@H]1OCC[C@@H]2CCCC[C@@H]21